Calculated electron affinities of radicals (isolated molecules, 298.15 K, machine-learned potential, ±2 kJ/mol):

radical: anion | electron affinity (kJ/mol)
C=Cc1ccc2c(C[NH])c[nH]c2c1: C=Cc1ccc2c(C[NH-])c[nH]c2c1 | 90.8
C=Cc1ccc2c(c1)[N]C=C2CN: C=Cc1ccc2c(CN)c[n-]c2c1 | 250.4